**Reaction enthalpies from bond strengths (computed, gas phase, 298.15 K, bond dissociation enthalpies in kcal/mol, ±0.5 kcal/mol)**

C=Cc1ccc2ccoc2c1 + chlorine (ClCl) → hydrogen chloride (Cl) + C=Cc1ccc2c(Cl)coc2c1; broken H-C in C=Cc1ccc2ccoc2c1 120.2, Cl-Cl in chlorine (ClCl) 57.8; formed H-Cl in hydrogen chloride (Cl) 103.0, C-Cl in C=Cc1ccc2c(Cl)coc2c1 101.3; ΔH 178.0 - 204.3 = -26.3 kcal/mol

Clc1ccc2c(c1)CC2 + chloromethane (CCl) → methane (C) + Clc1cc2c(cc1Cl)CC2; broken H-C in Clc1ccc2c(c1)CC2 114.0, C-Cl in chloromethane (CCl) 83.6; formed H-C in methane (C) 104.7, C-Cl in Clc1cc2c(cc1Cl)CC2 95.8; ΔH 197.6 - 200.5 = -2.9 kcal/mol